# Bonds broken and formed, calculated (isolated molecules, 298.15 K, bond dissociation enthalpies in kcal/mol, machine-learned potential, ±0.6 kcal/mol)

COC(=O)c1nc(S(C)(=O)=O)c[nH]1 + C (methane) -> CS(C)(=O)=O (dimethyl sulfone) + COC(=O)c1ncc[nH]1
Broken: S-C in COC(=O)c1nc(S(C)(=O)=O)c[nH]1 86.3, C-H in C (methane) 104.7
Formed: S-C in CS(C)(=O)=O (dimethyl sulfone) 72.3, C-H in COC(=O)c1ncc[nH]1 117.6
ΔH = 191.0 - 189.9 = 1.1 kcal/mol